Distorted molecules, computed forces (eV/Å, ±0.009) and positions (Å). Atoms in the order of the SMILES, hydrogens last

C#CC/C=C\C=C/CC:

Energy above the relaxed shape: 0.162 eV

21
forces, positions
C -0.049 0.045 -0.013 4.164 -0.959 1.946
C 0.034 -0.029 0.011 3.319 -0.121 1.752
C -0.008 -0.014 0.000 2.268 0.873 1.528
C -0.043 0.008 -0.055 0.901 0.287 1.751
C 0.025 -0.013 0.046 -0.102 0.240 0.859
C 0.022 0.061 -0.131 -0.059 0.735 -0.507
C 0.443 0.910 -2.259 -1.069 0.676 -1.391
C -0.014 0.046 -0.093 -2.428 0.087 -1.183
C -0.001 -0.041 -0.015 -2.618 -1.181 -2.013
H 0.022 -0.014 0.006 4.909 -1.696 2.109
H 0.000 0.001 -0.001 2.368 1.280 0.524
H 0.006 0.007 0.006 2.422 1.703 2.221
H 0.003 -0.002 0.007 0.737 -0.140 2.732
H -0.008 -0.003 0.003 -1.024 -0.219 1.187
H 0.006 -0.005 0.004 0.867 1.182 -0.845
H -0.467 -0.986 2.475 -0.863 1.108 -2.485
H 0.032 0.006 -0.009 -2.606 -0.129 -0.131
H 0.005 -0.002 0.004 -3.178 0.823 -1.480
H 0.000 0.006 0.009 -3.630 -1.571 -1.910
H -0.005 0.013 -0.005 -1.919 -1.955 -1.697
H 0.000 0.006 0.009 -2.440 -0.983 -3.070

Bond to hydrogen, length, relaxed length, force on H away from its neighbour:
C1–H10 1.061 1.061 0.026
C3–H11 1.088 1.088 0.001
C3–H12 1.092 1.092 0.010
C4–H13 1.082 1.082 0.007
C5–H14 1.081 1.081 0.009
C6–H15 1.082 1.082 0.002
C7–H16 1.194 1.085 -2.705
C8–H17 1.089 1.089 -0.015
C8–H18 1.092 1.092 -0.006
C9–H19 1.089 1.089 -0.001
C9–H20 1.090 1.090 -0.014
C9–H21 1.090 1.090 -0.008

COCCOC(=O)OCCCO:

Energy above the relaxed shape: 1.569 eV

26
forces, positions
C 3.648 1.663 1.077 -1.531 2.363 3.549
O -1.485 -0.392 1.607 -1.376 2.183 2.154
C 2.197 2.458 -1.835 -0.170 2.623 1.750
C 0.890 3.873 -0.288 0.012 2.304 0.276
O -0.592 -0.769 1.184 0.315 0.966 0.119
C 1.767 -5.181 0.757 0.285 0.589 -1.111
O -0.706 2.040 -2.745 0.177 1.201 -2.087
O -0.392 3.062 2.058 0.573 -0.820 -1.106
C -3.934 -1.882 -1.461 0.710 -1.388 -2.348
C 0.279 0.243 -1.941 1.016 -2.894 -2.118
C 0.710 2.158 -2.775 0.027 -3.682 -1.221
O 0.254 0.642 2.969 0.153 -3.371 0.077
H 0.381 -1.948 -0.867 -1.526 3.493 3.884
H -2.599 -1.238 0.398 -2.420 2.002 3.887
H -1.380 1.286 -1.125 -0.693 1.777 4.138
H -0.088 -0.487 0.567 0.703 2.227 2.262
H -0.561 -1.548 -0.013 -0.026 3.777 1.835
H -1.615 -1.020 0.701 0.921 2.929 -0.123
H 0.783 -0.847 0.394 -0.886 2.673 -0.293
H 1.183 0.474 -0.612 1.401 -0.885 -2.962
H 2.182 -0.580 0.942 -0.348 -1.245 -2.908
H 0.191 0.398 1.577 1.008 -3.339 -3.181
H -0.170 -0.289 -0.114 2.033 -2.938 -1.707
H -0.961 -0.209 -0.123 -0.933 -3.418 -1.626
H 0.111 -1.483 -0.066 0.217 -4.703 -1.362
H -0.092 -0.424 -0.264 0.211 -2.412 0.199

Bond to hydrogen, length, relaxed length, force on H away from its neighbour:
C1–H13 1.179 1.094 -2.112
C1–H14 1.017 1.086 2.843
C1–H15 1.180 1.093 -2.180
C3–H16 1.087 1.097 0.374
C3–H17 1.166 1.096 -1.602
C4–H18 1.173 1.089 -2.033
C4–H19 1.125 1.087 -1.102
C9–H20 1.052 1.088 1.360
C9–H21 1.206 1.090 -2.421
C10–H22 1.152 1.092 -1.610
C10–H23 1.098 1.090 -0.189
C11–H24 1.075 1.096 0.853
C11–H25 1.048 1.088 1.474
O12–H26 0.968 0.960 -0.459

O=N[C@H](CCCl)[C@@H]1CO1:

Energy above the relaxed shape: 1.324 eV

17
forces, positions
O 2.289 6.058 -0.592 -2.300 -1.124 -0.057
N -4.282 -7.397 0.692 -1.634 0.157 -0.187
C 1.050 1.048 -0.155 -0.259 -0.151 -0.130
C 0.681 0.213 0.275 0.230 0.705 1.029
C -0.049 -0.029 -0.001 -0.149 0.162 2.391
Cl 0.004 -0.002 -0.022 0.655 -1.400 2.719
C 0.691 0.108 -0.264 0.240 0.396 -1.441
C -0.042 -0.003 0.070 0.613 -0.497 -2.535
O 0.045 0.006 -0.034 1.610 0.121 -1.711
H -0.449 0.034 0.013 0.034 -1.195 -0.014
H 0.039 -0.013 0.003 -0.198 1.707 0.932
H 0.039 0.010 0.045 1.313 0.795 0.953
H -0.008 -0.012 -0.012 -1.218 -0.015 2.478
H 0.008 0.003 -0.031 0.162 0.840 3.180
H -0.005 -0.012 0.027 -0.073 1.408 -1.678
H -0.014 0.000 -0.015 0.580 -0.134 -3.553
H 0.002 -0.010 0.001 0.508 -1.565 -2.398

Bond to hydrogen, length, relaxed length, force on H away from its neighbour:
C3–H10 1.091 1.091 -0.152
C4–H11 1.094 1.094 -0.027
C4–H12 1.089 1.089 0.036
C5–H13 1.087 1.087 0.009
C5–H14 1.086 1.086 -0.018
C7–H15 1.085 1.085 -0.016
C8–H16 1.081 1.081 0.015
C8–H17 1.082 1.082 0.010